Calculated electron affinities of radicals (gas phase, 298.15 K, from a machine-learned potential, ±2 kJ/mol):

radical: anion | electron affinity (kJ/mol)
- C1COC2NC[N]C2C1: C1COC2NC[N-]C2C1 | 89
- C1COC2[N]CC2C1: C1COC2[N-]CC2C1 | 109
- C1COC2OC[N]C2C1: C1COC2OC[N-]C2C1 | 119
- C1COC2[N]COC2C1: C1COC2[N-]COC2C1 | 140